# Calculated bond lengths and angles (isolated molecules, atoms numbered as in the SMILES, hydrogens last)

## O=C(c1ncnnc1B(O)O)n1cnnn1

bond	length (Å)
O1=C2	1.196
C2-C3	1.505
C3:N4	1.321
N4:C5	1.337
C5:N6	1.330
N6:N7	1.327
N7:C8	1.338
C8-B9	1.580
B9-O10	1.356
B9-O11	1.347
C2-N12	1.411
N12:C13	1.352
C13:N14	1.303
N14:N15	1.376
N15:N16	1.278
C8:C3	1.401
N16:N12	1.357

angle	value (degrees)
O1-C2-C3	124.1
O1-C2-N12	121.0
C3-C2-N12	114.8
C2-C3-N4	115.0
C2-C3-C8	122.8
N4-C3-C8	122.1
C3-N4-C5	114.4
N4-C5-N6	126.9
C5-N6-N7	117.6
N6-N7-C8	120.2
N7-C8-B9	114.1
N7-C8-C3	118.9
B9-C8-C3	127.0
C8-B9-O10	118.1

## C[C@H]1CCCCOC[C@H]1Nc1cncnc1

bond	length (Å)
C1-C2	1.527
C2-C3	1.539
C3-C4	1.537
C4-C5	1.530
C5-C6	1.524
C6-O7	1.415
O7-C8	1.410
C8-C9	1.522
C9-N10	1.459
N10-C11	1.386
C11:C12	1.397
C12:N13	1.333
N13:C14	1.330
C14:N15	1.334
N15:C16	1.328
C9-C2	1.539
C16:C11	1.399

angle	value (degrees)
C1-C2-C3	110.5
C1-C2-C9	110.0
C3-C2-C9	114.7
C2-C3-C4	117.4
C3-C4-C5	117.2
C4-C5-C6	115.0
C5-C6-O7	114.2
C6-O7-C8	114.4
O7-C8-C9	109.3
C8-C9-N10	107.1
C8-C9-C2	112.6
N10-C9-C2	114.2
C9-N10-C11	122.7
N10-C11-C12	124.2

## C=Cc1[nH]c(OC(C)C)nc1NOC(=O)c1cccnn1

bond	length (Å)
C1=C2	1.341
C2-C3	1.442
C3:N4	1.400
N4:C5	1.347
C5-O6	1.329
O6-C7	1.450
C7-C8	1.513
C7-C9	1.510
C5:N10	1.310
N10:C11	1.375
C11-N12	1.412
N12-O13	1.432
O13-C14	1.340
C14=O15	1.205
C14-C16	1.495
C16:C17	1.394
C17:C18	1.376
C18:C19	1.393
C19:N20	1.332
N20:N21	1.329
C11:C3	1.371
N21:C16	1.331

angle	value (degrees)
C1-C2-C3	125.0
C2-C3-N4	123.4
C2-C3-C11	133.6
N4-C3-C11	103.0
C3-N4-C5	107.5
N4-C5-O6	119.0
N4-C5-N10	113.1
O6-C5-N10	127.9
C5-O6-C7	115.6
O6-C7-C8	109.6
O6-C7-C9	105.5
C8-C7-C9	113.1
C5-N10-C11	103.8
N10-C11-N12	116.7

## CSCOC(=O)O

bond	length (Å)
C1-S2	1.801
S2-C3	1.775
C3-O4	1.442
O4-C5	1.329
C5=O6	1.202
C5-O7	1.337

angle	value (degrees)
C1-S2-C3	98.8
S2-C3-O4	109.5
C3-O4-C5	113.5
O4-C5-O6	126.4
O4-C5-O7	108.4
O6-C5-O7	125.2

## O=S(=O)(N[C@H]1CC[C@H]2NCC[C@H]21)c1ncno1

bond	length (Å)
O1=S2	1.421
S2=O3	1.421
S2-N4	1.584
N4-C5	1.468
C5-C6	1.528
C6-C7	1.539
C7-C8	1.538
C8-N9	1.470
N9-C10	1.467
C10-C11	1.539
C11-C12	1.535
S2-C13	1.788
C13:N14	1.295
N14:C15	1.375
C15:N16	1.301
N16:O17	1.401
C12-C5	1.539
O17:C13	1.330
C12-C8	1.541

angle	value (degrees)
O1-S2-O3	122.7
O1-S2-N4	108.7
O1-S2-C13	103.7
O3-S2-N4	109.2
O3-S2-C13	105.5
N4-S2-C13	105.6
S2-N4-C5	124.5
N4-C5-C6	112.5
N4-C5-C12	108.4
C6-C5-C12	101.8
C5-C6-C7	103.8
C6-C7-C8	105.0
C7-C8-N9	113.3
C7-C8-C12	106.7

## O=S(=O)(N[C@H]1CC[C@@H]2NCC[C@H]21)c1ncno1

bond	length (Å)
O1=S2	1.419
S2=O3	1.416
S2-N4	1.603
N4-C5	1.467
C5-C6	1.563
C6-C7	1.555
C7-C8	1.517
C8-N9	1.448
N9-C10	1.491
C10-C11	1.554
C11-C12	1.517
S2-C13	1.785
C13:N14	1.293
N14:C15	1.374
C15:N16	1.303
N16:O17	1.399
C12-C5	1.523
O17:C13	1.334
C12-C8	1.513

angle	value (degrees)
O1-S2-O3	124.0
O1-S2-N4	108.5
O1-S2-C13	104.8
O3-S2-N4	107.4
O3-S2-C13	105.7
N4-S2-C13	105.0
S2-N4-C5	123.4
N4-C5-C6	110.8
N4-C5-C12	113.7
C6-C5-C12	101.9
C5-C6-C7	107.3
C6-C7-C8	102.0
C7-C8-N9	122.7
C7-C8-C12	102.3